Computed bonds broken and formed (isolated molecules, 298.15 K, bond dissociation enthalpies in kcal/mol, ±0.6 kcal/mol)

Cc1ccc2cccc(C(F)(F)F)c2c1 + hydrogen peroxide (OO) → OC(F)(F)F + Cc1ccc2cccc(O)c2c1; broken C-C in Cc1ccc2cccc(C(F)(F)F)c2c1 110.0, O-O in hydrogen peroxide (OO) 50.1; formed C-O in OC(F)(F)F 114.6, C-O in Cc1ccc2cccc(O)c2c1 111.8; ΔH 160.1 - 226.4 = -66.3 kcal/mol